## Calculated deprotonation enthalpies (isolated molecules, 298.15 K, from a machine-learned potential, ±2 kJ/mol)

### CCC1CCCC(CC)N1

ion formed	atom	deprotonation enthalpy (kJ/mol)
CCC1CCCC(CC)[N-]1	N	1608

### CC(=O)NC1CCCC(C(N)=O)O1

ion formed	atom	deprotonation enthalpy (kJ/mol)
CC(=O)[N-]C1CCCC(C(N)=O)O1	N	1446
CC(=O)NC1CCCC(C([NH-])=O)O1	N	1495
[CH2-]C(=O)NC1CCCC(C(N)=O)O1	C	1513
CC(=O)NC1CCC[C-](C(N)=O)O1	C	1550

### Nc1ncccc1C(F)(F)F

ion formed	atom	deprotonation enthalpy (kJ/mol)
[NH-]c1ncccc1C(F)(F)F	N	1477

### COC(=O)c1nccc(C(=O)O)n1

ion formed	atom	deprotonation enthalpy (kJ/mol)
COC(=O)c1nccc(C(=O)[O-])n1	O	1400

### O=C(C=CCO)c1ccc([N+](=O)[O-])cc1

ion formed	atom	deprotonation enthalpy (kJ/mol)
O=C(C=CC[O-])c1ccc([N+](=O)[O-])cc1	O	1488

### Nc1cc(-c2ccccc2)ccn1

ion formed	atom	deprotonation enthalpy (kJ/mol)
[NH-]c1cc(-c2ccccc2)ccn1	N	1504

### COC(=O)C=CC=NS(C)(=O)=O

ion formed	atom	deprotonation enthalpy (kJ/mol)
[CH2-]S(=O)(=O)N=CC=CC(=O)OC	C	1490

### C#Cc1cccc(C(=O)OCF)c1

ion formed	atom	deprotonation enthalpy (kJ/mol)
[C-]#Cc1cccc(C(=O)OCF)c1	C	1527